Enthalpies of isomers, computed (gas phase, 298.15 K)

**C6H9ClO3 (±0.8 kJ/mol)**

isomer: ΔH relative to the lowest isomer listed (kJ/mol)
CC(=O)O[C@H]1C[C@H](Cl)CO1: 0.0
CC(=O)O[C@H]1C[C@@H](Cl)CO1: 0.5

**C12H19NS (±1 kJ/mol)**

C[C@H](Cc1ccc[nH]1)C[C@H]1CCSC1: 0.0
C[C@H](Cc1ccc[nH]1)C[C@@H]1CCSC1: 0.9

**C13H21Cl2FN4S (±1.3 kJ/mol)**

NC[C@](F)(Cn1ccnn1)C[C@@]1(CCCl)CCS[C@H](Cl)C1: 0.0
NC[C@](F)(Cn1ccnn1)C[C@]1(CCCl)CCS[C@@H](Cl)C1: 2.4
NC[C@](F)(Cn1ccnn1)C[C@]1(CCCl)CCS[C@H](Cl)C1: 5.9
NC[C@](F)(Cn1ccnn1)C[C@@]1(CCCl)CCS[C@@H](Cl)C1: 5.9

**C12H15F2N3OS2 (±1.3 kJ/mol)**

C#C[C@H]1S[C@H](C(F)F)[C@@H](N(CC)CCO)c2nsnc21: 0.0
C#C[C@H]1S[C@H](C(F)F)[C@H](N(CC)CCO)c2nsnc21: 4.8
C#C[C@H]1S[C@@H](C(F)F)[C@H](N(CC)CCO)c2nsnc21: 10.7
C#C[C@H]1S[C@@H](C(F)F)[C@@H](N(CC)CCO)c2nsnc21: 16.0

**C12H12FN3O2S (±3 kJ/mol)**

Nc1nc(F)sc1CN(Cc1ccccc1)C(=O)O: 0.0
CNc1ccccc1C(=O)O[C@H]1SCN[C@@]1(F)C#N: 112.5

**C13H13NO2 (±1.1 kJ/mol)**

C/N=C(/Cc1ccco1)Oc1ccccc1: 0.0
C/N=C(\Cc1ccco1)Oc1ccccc1: 1.8

**C5H9NOS2 (±1.7 kJ/mol)**

C=CCSSCC(N)=O: 0.0
O=C1C[C@H](S)CCN1S: 16.5
N#CCCSSCCO: 34.5
COCSSCCC#N: 76.4
CS/C=C/C=N/[S@](C)=O: 152.6
O/N=C/[C@H]1CCSCS1: 169.6

**C8H11BO4 (±1 kJ/mol)**

COC(=O)[C@@H]1C=C[C@H](B(O)O)C=C1: 0.0
COC(=O)[C@@H]1C=C[C@@H](B(O)O)C=C1: 20.5